**Reaction enthalpies from bond strengths (calculated, isolated molecules, 298.15 K, bond dissociation enthalpies in kJ/mol, ±2 kJ/mol)**

O=[N+]([O-])c1cc(-c2ccc(F)cc2)on1 + O → O=[N+]([O-])c1cc(O)on1 + Fc1ccccc1: ΔH 56.3 kJ/mol
  broken: C-C in O=[N+]([O-])c1cc(-c2ccc(F)cc2)on1 538.3, O-H in O 496.4
  formed: C-O in O=[N+]([O-])c1cc(O)on1 502.8, C-H in Fc1ccccc1 475.6

C=CCOCN(C)C + Cl → C=CC(Cl)OCN(C)C + [H][H]: ΔH 42.3 kJ/mol
  broken: C-H in C=CCOCN(C)C 335.4, Cl-H in Cl 431.1
  formed: C-Cl in C=CC(Cl)OCN(C)C 288.8, H-H in [H][H] 435.4